Computed conformers (gas phase, atoms numbered as in the SMILES, hydrogens last, from a machine-learned potential, ±0.1 kcal/mol)

N#CCCOC(=O)OCCCl:

{"conformer": "1", "shape": "C2-C3-C4-O5 175°; C3-C4-O5-C6 80°; C4-O5-C6-O7 -1°; O5-C6-O8-C9 -180°; C6-O8-C9-C10 81°", "energy_above_the_lowest_kcal_per_mol": 0.00}
{"conformer": "2", "shape": "C2-C3-C4-O5 176°; C3-C4-O5-C6 80°; C4-O5-C6-O7 -1°; O5-C6-O8-C9 180°; C6-O8-C9-C10 -76°", "energy_above_the_lowest_kcal_per_mol": 0.07}
{"conformer": "3", "shape": "C2-C3-C4-O5 -176°; C3-C4-O5-C6 -80°; C4-O5-C6-O7 0°; O5-C6-O8-C9 179°; C6-O8-C9-C10 -78°", "energy_above_the_lowest_kcal_per_mol": 0.15}
{"conformer": "4", "shape": "C2-C3-C4-O5 -60°; C3-C4-O5-C6 -78°; C4-O5-C6-O7 0°; O5-C6-O8-C9 180°; C6-O8-C9-C10 179°", "energy_above_the_lowest_kcal_per_mol": 0.46}
{"conformer": "5", "shape": "C2-C3-C4-O5 -175°; C3-C4-O5-C6 -80°; C4-O5-C6-O7 1°; O5-C6-O8-C9 179°; C6-O8-C9-C10 -174°", "energy_above_the_lowest_kcal_per_mol": 0.51}

19
N#CCCOC(=O)OCCCl conformer 1, 0.00 kcal/mol
N -4.0606 -0.8835 -3.0051
C -2.9857 -0.6235 -2.6695
C -1.6269 -0.3401 -2.2135
C -1.2359 -1.3056 -1.1011
O 0.1332 -1.1105 -0.7351
C 0.3496 -0.0763 0.0800
O -0.4883 0.6814 0.4944
O 1.6524 -0.0348 0.3482
C 2.0553 1.0316 1.2229
C 1.7920 0.6412 2.6598
Cl 2.4321 1.9169 3.7209
H -1.5791 0.6842 -1.8489
H -0.9412 -0.4459 -3.0528
H -1.2909 -2.3336 -1.4445
H -1.8747 -1.1693 -0.2324
H 3.1186 1.1557 1.0458
H 1.5229 1.9439 0.9675
H 2.2992 -0.2852 2.9105
H 0.7279 0.5534 2.8528

19
N#CCCOC(=O)OCCCl conformer 2, 0.07 kcal/mol
N 2.0048 2.3688 -3.8869
C 1.7653 1.6569 -3.0086
C 1.4214 0.7444 -1.9207
C 0.0672 0.0968 -2.1840
O -0.2239 -0.8670 -1.1683
C -0.6830 -0.3519 -0.0267
O -0.8502 0.8189 0.2008
O -0.9235 -1.3574 0.8077
C -1.4214 -0.9675 2.0927
C -0.3424 -0.4104 2.9866
Cl 0.9300 -1.6159 3.2997
H 1.3886 1.3028 -0.9870
H 2.1902 -0.0227 -1.8416
H -0.7177 0.8477 -2.2188
H 0.0820 -0.4675 -3.1107
H -2.2030 -0.2191 1.9677
H -1.8369 -1.8787 2.5110
H -0.7757 -0.1377 3.9450
H 0.1284 0.4595 2.5420

19
N#CCCOC(=O)OCCCl conformer 3, 0.15 kcal/mol
N -3.1213 -3.8332 1.2786
C -2.7386 -2.7689 1.0415
C -2.2183 -1.4308 0.7713
C -0.8524 -1.2513 1.4230
O -0.3945 0.0911 1.2388
C 0.1405 0.3377 0.0420
O 0.2510 -0.4565 -0.8568
O 0.5207 1.6107 0.0175
C 1.1306 2.0304 -1.2089
C 2.5625 1.5716 -1.3202
Cl 3.5730 2.2793 -0.0367
H -2.1332 -1.2933 -0.3051
H -2.9153 -0.6922 1.1646
H -0.1324 -1.9500 1.0052
H -0.9153 -1.3820 2.4984
H 1.0719 3.1140 -1.1877
H 0.5623 1.6366 -2.0504
H 2.6360 0.4922 -1.2422
H 2.9729 1.8946 -2.2729

19
N#CCCOC(=O)OCCCl conformer 4, 0.46 kcal/mol
N 0.5322 -4.1074 0.1874
C -0.3274 -3.3769 0.4371
C -1.4180 -2.4498 0.7373
C -1.7661 -1.5704 -0.4543
O -0.6507 -0.7794 -0.8718
C -0.4094 0.2877 -0.1074
O -1.0338 0.6140 0.8679
O 0.6398 0.9260 -0.6143
C 1.0169 2.1072 0.1101
C 2.2264 2.6486 -0.6103
Cl 2.7586 4.1323 0.2119
H -1.1416 -1.8283 1.5868
H -2.2992 -3.0260 1.0190
H -2.5989 -0.9219 -0.1945
H -2.0147 -2.1717 -1.3228
H 0.1970 2.8219 0.1025
H 1.2498 1.8504 1.1410
H 1.9908 2.9031 -1.6385
H 3.0482 1.9405 -0.5872

N#CCCOC(=O)OCc1ccc(C#N)cc1:

{"conformer": "1", "shape": "C2-C3-C4-O5 -176°; C3-C4-O5-C6 -79°; C4-O5-C6-O7 0°; O5-C6-O8-C9 -176°; C6-O8-C9-C10 80°", "energy_above_the_lowest_kcal_per_mol": 0.00}
{"conformer": "2", "shape": "C2-C3-C4-O5 63°; C3-C4-O5-C6 -101°; C4-O5-C6-O7 -6°; O5-C6-O8-C9 -175°; C6-O8-C9-C10 94°", "energy_above_the_lowest_kcal_per_mol": 0.21}
{"conformer": "3", "shape": "C2-C3-C4-O5 -59°; C3-C4-O5-C6 -77°; C4-O5-C6-O7 0°; O5-C6-O8-C9 177°; C6-O8-C9-C10 -81°", "energy_above_the_lowest_kcal_per_mol": 0.24}
{"conformer": "4", "shape": "C2-C3-C4-O5 65°; C3-C4-O5-C6 -178°; C4-O5-C6-O7 -2°; O5-C6-O8-C9 177°; C6-O8-C9-C10 -82°", "energy_above_the_lowest_kcal_per_mol": 0.60}
{"conformer": "5", "shape": "C2-C3-C4-O5 -65°; C3-C4-O5-C6 175°; C4-O5-C6-O7 1°; O5-C6-O8-C9 176°; C6-O8-C9-C10 -78°", "energy_above_the_lowest_kcal_per_mol": 0.71}

N#CCOC(=O)OCB(O)O:

{"conformer": "1", "shape": "C2-C3-O4-C5 -78°; C3-O4-C5-O6 -2°; O4-C5-O7-C8 180°; C5-O7-C8-B9 177°; O7-C8-B9-O10 178°", "energy_above_the_lowest_kcal_per_mol": 0.00}
{"conformer": "2", "shape": "C2-C3-O4-C5 179°; C3-O4-C5-O6 -1°; O4-C5-O7-C8 176°; C5-O7-C8-B9 76°; O7-C8-B9-O10 -57°; hydrogen bond O10-H···O6 1.94 Å", "energy_above_the_lowest_kcal_per_mol": 4.13}
{"conformer": "3", "shape": "C2-C3-O4-C5 180°; C3-O4-C5-O6 0°; O4-C5-O7-C8 178°; C5-O7-C8-B9 -62°; O7-C8-B9-O10 165°", "energy_above_the_lowest_kcal_per_mol": 4.23}
{"conformer": "4", "shape": "C2-C3-O4-C5 70°; C3-O4-C5-O6 -175°; O4-C5-O7-C8 -174°; C5-O7-C8-B9 -73°; O7-C8-B9-O10 -18°", "energy_above_the_lowest_kcal_per_mol": 5.03}
{"conformer": "5", "shape": "C2-C3-O4-C5 -73°; C3-O4-C5-O6 178°; O4-C5-O7-C8 177°; C5-O7-C8-B9 -58°; O7-C8-B9-O10 159°", "energy_above_the_lowest_kcal_per_mol": 6.60}

17
N#CCOC(=O)OCB(O)O conformer 1, 0.00 kcal/mol
N 3.9209 0.6430 1.9474
C 2.9223 0.1245 2.2095
C 1.6688 -0.5577 2.5546
O 0.9306 -0.9086 1.3910
C 0.2680 0.1268 0.8389
O 0.2384 1.2417 1.2772
O -0.3347 -0.3215 -0.2522
C -1.1064 0.6685 -0.9756
B -1.6758 -0.0335 -2.2732
O -2.4636 0.7082 -3.0892
O -1.3925 -1.3253 -2.5738
H 1.8950 -1.4951 3.0521
H 1.0807 0.0835 3.2065
H -1.8977 1.0472 -0.3294
H -0.4634 1.5142 -1.2183
H -2.7635 0.2132 -3.8543
H -0.8269 -1.7292 -1.9114

17
N#CCOC(=O)OCB(O)O conformer 2, 4.13 kcal/mol
N -2.0620 1.9320 -4.2369
C -1.4631 1.8382 -3.2542
C -0.6966 1.7728 -2.0109
O -0.5874 0.3948 -1.6546
C 0.1207 0.1994 -0.5377
O 0.6405 1.0845 0.1032
O 0.1438 -1.0879 -0.2793
C 0.9620 -1.4987 0.8552
B 0.2928 -1.1804 2.2780
O -0.0725 0.0698 2.6274
O 0.0994 -2.1588 3.2013
H 0.2895 2.2073 -2.1587
H -1.2085 2.3291 -1.2283
H 1.0992 -2.5631 0.6820
H 1.9365 -1.0156 0.7669
H 0.1779 0.7112 1.9532
H 0.3277 -3.0345 2.8936

17
N#CCOC(=O)OCB(O)O conformer 3, 4.23 kcal/mol
N 2.9709 1.0316 -4.0057
C 2.2325 1.1269 -3.1230
C 1.3102 1.3079 -2.0021
O 0.7291 0.0393 -1.7188
C -0.1401 0.0929 -0.6962
O -0.4133 1.0915 -0.0807
O -0.6315 -1.1145 -0.5048
C -1.5483 -1.1877 0.6095
B -0.8753 -0.8338 1.9966
O -1.7313 -0.5683 3.0206
O 0.4804 -0.8841 2.0835
H 0.5418 2.0309 -2.2686
H 1.8506 1.6831 -1.1353
H -2.4030 -0.5409 0.4168
H -1.8981 -2.2180 0.6005
H -1.3251 -0.4017 3.8715
H 0.8506 -0.6551 2.9362

17
N#CCOC(=O)OCB(O)O conformer 4, 5.03 kcal/mol
N -0.0223 -2.7650 2.7131
C -0.6213 -2.5138 1.7579
C -1.3882 -2.2109 0.5427
O -1.9109 -0.8879 0.5542
C -1.0536 0.1471 0.4384
O -1.4185 1.2795 0.5348
O 0.1917 -0.2633 0.1924
C 1.1697 0.8132 0.1861
B 1.0690 1.7385 -1.0956
O 0.4231 1.3710 -2.2342
O 1.7342 2.9166 -1.0466
H -2.2585 -2.8586 0.5005
H -0.7615 -2.3853 -0.3279
H 2.1278 0.2980 0.2207
H 1.0613 1.3907 1.1015
H -0.0104 0.5197 -2.1714
H 1.6684 3.4105 -1.8666

N#CCOC(=O)OC[C@H]1CO1:

{"conformer": "1", "shape": "C2-C3-O4-C5 -79°; C3-O4-C5-O6 -2°; O4-C5-O7-C8 -180°; C5-O7-C8-C9 -78°; O7-C8-C9-C10 -146°", "energy_above_the_lowest_kcal_per_mol": 0.00}
{"conformer": "2", "shape": "C2-C3-O4-C5 -78°; C3-O4-C5-O6 -1°; O4-C5-O7-C8 171°; C5-O7-C8-C9 -92°; O7-C8-C9-C10 -28°", "energy_above_the_lowest_kcal_per_mol": 0.09}
{"conformer": "3", "shape": "C2-C3-O4-C5 -78°; C3-O4-C5-O6 -2°; O4-C5-O7-C8 178°; C5-O7-C8-C9 -84°; O7-C8-C9-C10 102°", "energy_above_the_lowest_kcal_per_mol": 0.11}
{"conformer": "4", "shape": "C2-C3-O4-C5 -76°; C3-O4-C5-O6 -3°; O4-C5-O7-C8 -180°; C5-O7-C8-C9 77°; O7-C8-C9-C10 85°", "energy_above_the_lowest_kcal_per_mol": 0.25}
{"conformer": "5", "shape": "C2-C3-O4-C5 -79°; C3-O4-C5-O6 -2°; O4-C5-O7-C8 -180°; C5-O7-C8-C9 179°; O7-C8-C9-C10 -151°", "energy_above_the_lowest_kcal_per_mol": 0.39}

18
N#CCOC(=O)OC[C@H]1CO1 conformer 1, 0.00 kcal/mol
N -3.6963 0.2862 2.9403
C -2.5415 0.3110 2.9583
C -1.0748 0.3609 3.0078
O -0.5408 1.0428 1.8801
C -0.4990 0.2925 0.7655
O -0.8384 -0.8578 0.6944
O -0.0201 1.0461 -0.2112
C 0.0773 0.3775 -1.4840
C 1.2724 -0.5160 -1.5442
C 1.9815 -0.6873 -2.8103
O 2.5193 0.1377 -1.7772
H -0.7638 0.9359 3.8739
H -0.6845 -0.6519 3.0669
H 0.1779 1.1820 -2.2062
H -0.8373 -0.1853 -1.6603
H 1.3109 -1.3140 -0.8133
H 2.5196 -1.6074 -2.9927
H 1.6377 -0.1531 -3.6875

18
N#CCOC(=O)OC[C@H]1CO1 conformer 2, 0.09 kcal/mol
N 4.3966 1.1180 -0.9459
C 3.4645 0.5188 -1.2725
C 2.2884 -0.2373 -1.7215
O 1.0793 0.4197 -1.3638
C 0.7496 0.2627 -0.0688
O 1.3699 -0.3800 0.7281
O -0.3577 0.9699 0.1421
C -0.9717 0.7504 1.4134
C -2.0015 -0.3393 1.3029
C -2.7015 -0.6103 0.0517
O -1.6361 -1.4587 0.5070
H 2.2864 -0.2870 -2.8054
H 2.3217 -1.2378 -1.2976
H -0.2105 0.4894 2.1448
H -1.4425 1.6912 1.6877
H -2.4905 -0.5875 2.2390
H -2.4606 -0.0205 -0.8220
H -3.6837 -1.0619 0.0809

18
N#CCOC(=O)OC[C@H]1CO1 conformer 3, 0.11 kcal/mol
N 1.6169 -4.1862 -0.4600
C 1.1928 -3.4661 0.3375
C 0.6504 -2.5720 1.3680
O -0.4723 -1.8436 0.8881
C -0.1473 -0.8060 0.0963
O 0.9723 -0.4702 -0.1755
O -1.2786 -0.2481 -0.3097
C -1.1204 0.9116 -1.1476
C -0.9130 2.1400 -0.3129
C 0.4202 2.7118 -0.1473
O -0.5214 3.2836 -1.0648
H 0.2812 -3.1632 2.1996
H 1.4342 -1.8974 1.7032
H -0.2869 0.7713 -1.8313
H -2.0516 0.9758 -1.7028
H -1.6668 2.3276 0.4437
H 0.6300 3.3224 0.7206
H 1.2604 2.2086 -0.6051

18
N#CCOC(=O)OC[C@H]1CO1 conformer 4, 0.25 kcal/mol
N 0.1552 3.9277 0.6155
C -0.3329 3.3621 -0.2657
C -0.9753 2.6553 -1.3812
O -1.3800 1.3463 -0.9983
C -0.3623 0.4693 -0.9284
O 0.7791 0.7137 -1.2089
O -0.8537 -0.6855 -0.5063
C 0.1220 -1.7387 -0.3759
C 0.9401 -1.5690 0.8694
C 0.4418 -2.0923 2.1376
O 1.4429 -2.7958 1.3952
H -1.8862 3.1743 -1.6608
H -0.2887 2.6165 -2.2232
H 0.7519 -1.7557 -1.2624
H -0.4581 -2.6538 -0.3106
H 1.6451 -0.7474 0.8765
H -0.5281 -2.5727 2.1637
H 0.7874 -1.6542 3.0636

N#CCOC(=O)OCCC(=O)O:

{"conformer": "1", "shape": "C2-C3-O4-C5 -77°; C3-O4-C5-O6 -3°; O4-C5-O7-C8 180°; C5-O7-C8-C9 80°; O7-C8-C9-C10 175°", "energy_above_the_lowest_kcal_per_mol": 0.00}
{"conformer": "2", "shape": "C2-C3-O4-C5 -76°; C3-O4-C5-O6 -3°; O4-C5-O7-C8 -179°; C5-O7-C8-C9 80°; O7-C8-C9-C10 69°", "energy_above_the_lowest_kcal_per_mol": 0.21}
{"conformer": "3", "shape": "C2-C3-O4-C5 -80°; C3-O4-C5-O6 -2°; O4-C5-O7-C8 -179°; C5-O7-C8-C9 176°; O7-C8-C9-C10 -70°", "energy_above_the_lowest_kcal_per_mol": 0.47}
{"conformer": "4", "shape": "C2-C3-O4-C5 -177°; C3-O4-C5-O6 0°; O4-C5-O7-C8 178°; C5-O7-C8-C9 -172°; O7-C8-C9-C10 70°", "energy_above_the_lowest_kcal_per_mol": 0.48}
{"conformer": "5", "shape": "C2-C3-O4-C5 -178°; C3-O4-C5-O6 1°; O4-C5-O7-C8 -180°; C5-O7-C8-C9 81°; O7-C8-C9-C10 68°", "energy_above_the_lowest_kcal_per_mol": 0.82}

19
N#CCOC(=O)OCCC(=O)O conformer 1, 0.00 kcal/mol
N -1.2529 -3.7877 1.4814
C -0.4910 -3.6139 0.6307
C 0.4945 -3.4107 -0.4388
O 1.2482 -2.2234 -0.2280
C 0.5791 -1.0987 -0.5412
O -0.5280 -1.0628 -1.0051
O 1.3607 -0.0713 -0.2514
C 0.7868 1.2191 -0.5359
C -0.1744 1.6202 0.5620
C -0.6873 3.0114 0.3294
O -0.3835 3.7160 -0.5979
O -1.5406 3.3968 1.2944
H 1.2145 -4.2222 -0.4245
H -0.0184 -3.3779 -1.3967
H 1.6346 1.8931 -0.5844
H 0.2916 1.1917 -1.5019
H -1.0242 0.9395 0.6044
H 0.3147 1.5892 1.5358
H -1.8246 4.2915 1.0677

19
N#CCOC(=O)OCCC(=O)O conformer 2, 0.21 kcal/mol
N -0.7201 -2.9765 -2.5275
C -1.1374 -2.8737 -1.4553
C -1.6934 -2.7472 -0.1018
O -1.7146 -1.3911 0.3251
C -0.5079 -0.9247 0.6950
O 0.5015 -1.5754 0.7229
O -0.6495 0.3509 1.0166
C 0.5720 1.0071 1.4114
C 1.3812 1.3983 0.1977
C 0.7232 2.5083 -0.5798
O -0.0516 3.3076 -0.1264
O 1.1347 2.5271 -1.8600
H -1.1111 -3.3593 0.5822
H -2.7293 -3.0696 -0.1066
H 0.2413 1.8846 1.9561
H 1.1390 0.3423 2.0566
H 1.5658 0.5429 -0.4481
H 2.3574 1.7677 0.5197
H 0.6988 3.2807 -2.2779

19
N#CCOC(=O)OCCC(=O)O conformer 3, 0.47 kcal/mol
N 1.2894 0.8085 -4.3241
C 0.2668 0.8178 -3.7871
C -1.0454 0.8556 -3.1290
O -0.9199 0.9718 -1.7178
C -0.6387 -0.1918 -1.1026
O -0.5257 -1.2543 -1.6481
O -0.5297 0.0540 0.1934
C -0.2018 -1.1040 0.9839
C -0.0197 -0.6141 2.3956
C 1.2306 0.2132 2.5431
O 2.1747 0.1825 1.8016
O 1.1841 0.9843 3.6454
H -1.6022 -0.0397 -3.3943
H -1.5818 1.7425 -3.4499
H 0.7101 -1.5500 0.5959
H -1.0152 -1.8225 0.9119
H -0.8803 -0.0387 2.7301
H 0.0779 -1.4694 3.0665
H 2.0268 1.4543 3.6857

19
N#CCOC(=O)OCCC(=O)O conformer 4, 0.48 kcal/mol
N 5.2475 1.0056 0.2332
C 4.1436 1.2952 0.4085
C 2.7639 1.7132 0.6549
O 1.9113 0.7464 0.0465
C 0.6129 1.0668 0.1575
O 0.1884 2.0537 0.6947
O -0.0929 0.1138 -0.4308
C -1.5177 0.3041 -0.3608
C -2.1361 -0.9575 -0.9013
C -1.9378 -2.1195 0.0366
O -1.6676 -2.0311 1.2040
O -2.1337 -3.2956 -0.5869
H 2.5774 1.7652 1.7257
H 2.5927 2.6983 0.2259
H -1.8034 0.4766 0.6733
H -1.7879 1.1708 -0.9601
H -3.2114 -0.8159 -1.0217
H -1.7331 -1.2072 -1.8806
H -2.0162 -3.9828 0.0814

N#CCOC(=O)OCCF:

{"conformer": "1", "shape": "C2-C3-O4-C5 -78°; C3-O4-C5-O6 -1°; O4-C5-O7-C8 180°; C5-O7-C8-C9 -80°; O7-C8-C9-F10 -66°", "energy_above_the_lowest_kcal_per_mol": 0.00}
{"conformer": "2", "shape": "C2-C3-O4-C5 -78°; C3-O4-C5-O6 -3°; O4-C5-O7-C8 -180°; C5-O7-C8-C9 81°; O7-C8-C9-F10 67°", "energy_above_the_lowest_kcal_per_mol": 0.06}
{"conformer": "3", "shape": "C2-C3-O4-C5 78°; C3-O4-C5-O6 2°; O4-C5-O7-C8 -180°; C5-O7-C8-C9 176°; O7-C8-C9-F10 -70°", "energy_above_the_lowest_kcal_per_mol": 0.12}
{"conformer": "4", "shape": "C2-C3-O4-C5 78°; C3-O4-C5-O6 2°; O4-C5-O7-C8 179°; C5-O7-C8-C9 -177°; O7-C8-C9-F10 70°", "energy_above_the_lowest_kcal_per_mol": 0.39}
{"conformer": "5", "shape": "C2-C3-O4-C5 -178°; C3-O4-C5-O6 0°; O4-C5-O7-C8 -180°; C5-O7-C8-C9 -80°; O7-C8-C9-F10 -67°", "energy_above_the_lowest_kcal_per_mol": 0.55}

16
N#CCOC(=O)OCCF conformer 1, 0.00 kcal/mol
N -2.6485 3.0780 1.0929
C -2.6029 2.0501 0.5683
C -2.5725 0.7385 -0.0909
O -1.6313 -0.1318 0.5252
C -0.3579 0.1123 0.1727
O -0.0057 0.9569 -0.6055
O 0.4125 -0.7404 0.8305
C 1.8168 -0.6093 0.5582
C 2.2017 -1.2786 -0.7309
F 2.0268 -2.6460 -0.6214
H -3.5373 0.2551 0.0237
H -2.3409 0.8735 -1.1444
H 2.0866 0.4444 0.5231
H 2.3043 -1.0967 1.3968
H 3.2539 -1.0844 -0.9384
H 1.5945 -0.9215 -1.5599

16
N#CCOC(=O)OCCF conformer 2, 0.06 kcal/mol
N -3.4010 -0.1901 1.6401
C -3.0143 -0.3252 0.5600
C -2.5416 -0.5130 -0.8174
O -1.2131 -1.0191 -0.8461
C -0.2750 -0.0900 -0.5980
O -0.4904 1.0769 -0.4109
O 0.9035 -0.6933 -0.6109
C 2.0192 0.1734 -0.3509
C 2.1930 0.4318 1.1194
F 2.5568 -0.7372 1.7610
H -2.6064 0.4329 -1.3490
H -3.1514 -1.2641 -1.3083
H 2.8786 -0.3592 -0.7456
H 1.8815 1.1155 -0.8776
H 2.9880 1.1629 1.2653
H 1.2725 0.7978 1.5691

16
N#CCOC(=O)OCCF conformer 3, 0.12 kcal/mol
N -3.9466 -1.1280 -0.9577
C -3.2681 -1.0368 -0.0273
C -2.4134 -0.9465 1.1634
O -1.0391 -1.0847 0.8257
C -0.4973 0.0300 0.3041
O -1.0674 1.0759 0.1581
O 0.7605 -0.2413 -0.0077
C 1.4746 0.8674 -0.5738
C 2.8937 0.4299 -0.7717
F 3.5200 0.2881 0.4515
H -2.5949 0.0016 1.6633
H -2.6363 -1.7728 1.8303
H 1.4199 1.7193 0.1005
H 1.0234 1.1392 -1.5275
H 3.4310 1.1858 -1.3433
H 2.9403 -0.5272 -1.2880

16
N#CCOC(=O)OCCF conformer 4, 0.39 kcal/mol
N -2.6131 0.8627 -3.1400
C -2.6703 0.5969 -2.0173
C -2.7722 0.2435 -0.5959
O -1.6423 -0.5030 -0.1615
C -0.5505 0.2506 0.0578
O -0.4985 1.4443 -0.0517
O 0.4330 -0.5583 0.4215
C 1.6763 0.1144 0.6704
C 2.6956 -0.9335 0.9988
F 2.9969 -1.6733 -0.1270
H -2.8831 1.1520 -0.0092
H -3.6274 -0.4077 -0.4481
H 1.5564 0.8012 1.5077
H 1.9659 0.6792 -0.2130
H 2.3234 -1.6153 1.7616
H 3.6100 -0.4538 1.3460